**Conformers (computed, isolated molecules, atoms numbered as in the SMILES, hydrogens last, ±0.4 kJ/mol)**

**C[C@@H]1CCCN(/C=N\O)[C@@H]1N**

conformer: shape | energy above the lowest (kJ/mol)
1: C5-N6-C7-N8 -151°; C7-N8-O9-H23 178°; N6-C10-N11-H25 -172° | 0.00
2: C5-N6-C7-N8 32°; C7-N8-O9-H23 179°; N6-C10-N11-H25 57° | 5.04
3: C5-N6-C7-N8 -9°; C7-N8-O9-H23 178°; N6-C10-N11-H25 61° | 6.54
4: C5-N6-C7-N8 167°; C7-N8-O9-H23 180°; N6-C10-N11-H25 57° | 8.31
5: C5-N6-C7-N8 -59°; C7-N8-O9-H23 -176°; N6-C10-N11-H25 -49° | 13.60

**C[C@@H]1CCCN(/C=N\O)[C@H]1N**

1: C5-N6-C7-N8 150°; C7-N8-O9-H23 -177°; N6-C10-N11-H25 168° | 0.00
2: C5-N6-C7-N8 -39°; C7-N8-O9-H23 -178°; N6-C10-N11-H25 -179° | 4.13
3: C5-N6-C7-N8 -30°; C7-N8-O9-H23 -178°; N6-C10-N11-H25 -55° | 5.27
4: C5-N6-C7-N8 -34°; C7-N8-O9-H23 -179°; N6-C10-N11-H25 -45° | 5.39
5: C5-N6-C7-N8 0°; C7-N8-O9-H23 -177°; N6-C10-N11-H25 177° | 6.02

**C[C@@H]1CCCN1B(O)O**

1: C5-N6-B7-O8 -4°; N6-B7-O8-H20 -180°; N6-B7-O9-H21 -1° | 0.00
2: C5-N6-B7-O8 171°; N6-B7-O8-H20 -2°; N6-B7-O9-H21 179° | 0.76
3: C5-N6-B7-O8 178°; N6-B7-O8-H20 4°; N6-B7-O9-H21 -177° | 13.68

**C[C@@H]1CCCN[C@@H](C(F)(F)/C=N/O)N1**

1: N6-C7-C8-F9 -60°; C7-C8-C11-N12 106°; C11-N12-O13-H28 -178° | 0.00
2: N6-C7-C8-F9 -55°; C7-C8-C11-N12 108°; C11-N12-O13-H28 -179° | 2.15
3: N6-C7-C8-F9 59°; C7-C8-C11-N12 89°; C11-N12-O13-H28 -178° | 2.56
4: N6-C7-C8-F9 -52°; C7-C8-C11-N12 -110°; C11-N12-O13-H28 179° | 3.26
5: N6-C7-C8-F9 62°; C7-C8-C11-N12 99°; C11-N12-O13-H28 -178° | 4.15